## Conformers of CC(=O)CC(C)(C)N, calculated (gas phase, atoms numbered as in the SMILES, hydrogens last, machine-learned potential, ±0.4 kJ/mol)

{"conformer": "1", "shape": "C1-C2-C4-C5 175°; C2-C4-C5-C6 177°; C4-C5-N8-H20 -69°; hydrogen bond N8-H···O3 2.24 Å", "relative_energy_kj_per_mol": 0.00}
{"conformer": "2", "shape": "C1-C2-C4-C5 -167°; C2-C4-C5-C6 -179°; C4-C5-N8-H20 -62°; hydrogen bond N8-H···O3 2.24 Å", "relative_energy_kj_per_mol": 2.84}
{"conformer": "3", "shape": "C1-C2-C4-C5 -111°; C2-C4-C5-C6 175°; C4-C5-N8-H20 50°; hydrogen bond N8-H···O3 2.29 Å", "relative_energy_kj_per_mol": 3.64}
{"conformer": "4", "shape": "C1-C2-C4-C5 -94°; C2-C4-C5-C6 -175°; C4-C5-N8-H20 71°", "relative_energy_kj_per_mol": 5.83}
{"conformer": "5", "shape": "C1-C2-C4-C5 -174°; C2-C4-C5-C6 60°; C4-C5-N8-H20 68°", "relative_energy_kj_per_mol": 6.74}